**Bonds broken and formed (calculated, gas phase, 298.15 K, bond dissociation enthalpies in kcal/mol, machine-learned potential, ±0.5 kcal/mol)**

CC(C)(C)C1COOC1 + Cl → CC(C)(C)C1(Cl)COOC1 + [H][H]
Broken: C-H in CC(C)(C)C1COOC1 97.9, Cl-H in Cl 103.0
Formed: C-Cl in CC(C)(C)C1(Cl)COOC1 81.8, H-H in [H][H] 104.1
ΔH = 200.9 - 185.9 = 15.0 kcal/mol